## Vibrations, computed (isolated molecules, harmonic)

### [N-]=[N+]=CC[SiH3], C2H6N2Si

Harmonic vibrations (cm^-1): 29, 140, 203, 234, 418, 494, 522, 540, 631, 761, 840, 946, 963, 967, 1016, 1170, 1211, 1214, 1424, 1457, 2118, 2249, 2252, 2262, 3019, 3087, 3233
Zero-point energy: 47.7 kcal/mol
Entropy at 298.15 K (vibrations below 60 cm^-1 counted as 60): 339.4 J/(mol K)
Rotational constants (GHz): 15.958, 1.606, 1.595

### C=C[C@@H](N/C=C/NC(C)=O)C(=O)OC, C9H14N2O3

Harmonic vibrations (cm^-1): 30, 39, 53, 57, 66, 89, 105, 147, 156, 164, 188, 208, 271, 299, 314, 363, 384, 418, 449, 462, 549, 594, 604, 621, 635, 649, 741, 804, 807, 935, 940, 945, 956, 981, 1007, 1015, 1035, 1046, 1057, 1140, 1186, 1204, 1220, 1244, 1257, 1272, 1316, 1317, 1328, 1346, 1373, 1406, 1436, 1478, 1481, 1497, 1498, 1508, 1515, 1548, 1692, 1745, 1746, 1794, 2947, 3055, 3069, 3133, 3153, 3154, 3157, 3170, 3186, 3187, 3238, 3254, 3586, 3653
Zero-point energy: 143.9 kcal/mol
Entropy at 298.15 K (vibrations below 60 cm^-1 counted as 60): 540.7 J/(mol K)
Rotational constants (GHz): 1.536, 0.258, 0.252